**Calculated proton affinities (isolated molecules, 298.15 K, from a machine-learned potential, ±1.8 kJ/mol)**

**CC(=O)SCS**

ion formed	atom	proton affinity (kJ/mol)
CC(=[OH+])SCS	O	821.8
CC(=O)[SH+]CS	S	774.0

**CC(=O)SC[N+](=O)[O-]**

ion formed	atom	proton affinity (kJ/mol)
CC(=[OH+])SC[N+](=O)[O-]	O	805.1
CC(=O)[SH+]C[N+](=O)[O-]	S	740.3

**CC(=O)SC[SiH3]**

ion formed	atom	proton affinity (kJ/mol)
CC(=[OH+])SC[SiH3]	O	837.0
CC(=O)[SH+]C[SiH3]	S	790.8